Computed geometry (gas phase, Å, at the energy minimum)

O[C@H]([C@@H]1OC[C@H]2CC[C@H]21)C(F)(F)F, C8H11F3O2:

Rotational constants (GHz): 1.621, 0.522, 0.484

24
O[C@H]([C@@H]1OC[C@H]2CC[C@H]21)C(F)(F)F
H -1.705 0.493 0.270
F -2.239 -2.869 -1.611
C 1.122 1.295 -0.991
C 0.328 0.757 2.061
O -0.302 1.396 -0.871
H 0.405 -1.202 0.968
O 0.142 -1.541 -1.569
C 0.319 -0.135 0.797
H 0.474 0.205 2.987
H 1.502 2.310 -1.096
H 2.474 -0.006 0.115
F -3.270 -1.295 -0.552
H -1.510 -0.401 -2.108
F -1.734 -2.437 0.437
C -1.054 -0.875 -1.234
H 2.469 1.363 2.174
C -0.764 0.224 -0.212
H -0.553 1.389 2.166
H 1.451 2.547 1.341
C 1.590 1.487 1.545
C -2.079 -1.876 -0.722
H 1.383 0.713 -1.877
C 1.588 0.603 0.275
H -0.037 -2.145 -2.293

O[C@H](C1OCCCO1)[C@]12NCCC[C@@H]1CCN2, C12H22N2O3:

Rotational constants (GHz): 0.860, 0.344, 0.306

39
O[C@H](C1OCCCO1)[C@]12NCCC[C@@H]1CCN2
H -1.008 -0.669 1.780
N 0.843 -1.802 0.494
H -0.113 2.398 3.303
H -2.995 -0.027 2.919
H 1.551 0.789 0.838
C 0.333 -2.933 -0.327
H -1.779 1.306 -0.888
O -2.463 0.574 1.023
H 2.209 -1.553 -1.574
O -0.337 1.261 1.648
C 2.292 0.831 -2.432
H -0.681 -2.267 -2.163
H 3.274 0.350 -2.420
C 0.329 -2.478 -1.813
C 0.799 -0.622 -0.389
C -3.015 0.876 2.298
H 0.756 -3.231 -2.473
C 1.178 -1.220 -1.751
H 0.284 0.263 -3.042
H 1.567 -0.681 -3.803
C 2.004 1.398 -1.045
H -1.313 -0.983 -0.563
C -1.102 0.206 1.127
N 1.817 0.342 -0.030
H 1.827 -1.948 0.689
C -0.757 1.588 2.968
H -2.577 2.152 3.979
H 2.343 1.658 -3.141
H -0.601 0.722 3.622
O -0.926 0.949 -1.157
C -0.669 -0.139 -0.291
H 2.856 1.997 -0.721
C -2.221 1.987 2.961
C 1.252 -0.205 -2.872
H -4.051 1.156 2.126
H -2.343 2.910 2.395
H 1.134 2.054 -1.103
H 0.972 -3.801 -0.175
H -0.669 -3.207 0.004